**Bond strengths of COc1cocc1S(C)(=O)=O, calculated (isolated molecules, 298.15 K, machine-learned potential, ±0.5 kcal/mol)**

bond,radicals formed,bond dissociation enthalpy (kcal/mol)
C-H,COc1co[c]c1S(C)(=O)=O + [H] (hydrogen atom),121.8
C-H,COc1[c]occ1S(C)(=O)=O + [H] (hydrogen atom),121.3
C-O,C[O] (methoxy radical) + CS(=O)(=O)c1[c]coc1,106.4
C-H,[CH2]S(=O)(=O)c1cocc1OC + [H] (hydrogen atom),104.7
C-H,[CH2]Oc1cocc1S(C)(=O)=O + [H] (hydrogen atom),98.9
C-S,COc1[c]coc1 + C[S](=O)=O,89.6
C-S,COc1cocc1[S](=O)=O + [CH3] (methyl radical),74.0
C-O,[CH3] (methyl radical) + CS(=O)(=O)c1cocc1[O],61.5